## Computed enthalpies of isomers of C6H10O4 (isolated molecules, 298.15 K, machine-learned potential, ±0.2 kcal/mol)

isomer: ΔH relative to the lowest isomer listed (kcal/mol)
COC(=O)[C@H]1C[C@H](O)CO1: 2.0
COC(=O)[C@H]1C[C@@H](O)CO1: 0.0